Electron affinities of radicals (computed, isolated molecules, 298.15 K, machine-learned potential, ±0.6 kcal/mol)

| radical | anion | electron affinity (kcal/mol) |
| --- | --- | --- |
| [CH2]C(=O)Oc1ccc(S)cc1OC | [CH2-]C(=O)Oc1ccc(S)cc1OC | 50.4 |
| [CH2]C(=O)Oc1ccc(OC(C)=O)cc1OC | [CH2-]C(=O)Oc1ccc(OC(C)=O)cc1OC | 52.2 |
| [CH2]C(=O)Oc1ccc(OC(C)=O)c(OC)c1 | [CH2-]C(=O)Oc1ccc(OC(C)=O)c(OC)c1 | 52.8 |
| COc1cc([S])ccc1OC(C)=O | COc1cc([S-])ccc1OC(C)=O | 57.6 |